Bond lengths and angles of CSc1cnc(CCCO)cc1NC(C)=O (computed, gas phase, atoms numbered as in the SMILES, hydrogens last)

bond	length (Å)
C1-S2	1.812
S2-C3	1.766
C3:C4	1.388
C4:N5	1.332
N5:C6	1.341
C6-C7	1.505
C7-C8	1.538
C8-C9	1.523
C9-O10	1.410
C6:C11	1.392
C11:C12	1.394
C12-N13	1.387
N13-C14	1.378
C14-C15	1.509
C14=O16	1.212
C12:C3	1.408

angle	value (degrees)
C1-S2-C3	99.4
S2-C3-C4	120.1
S2-C3-C12	121.9
C4-C3-C12	118.0
C3-C4-N5	124.1
C4-N5-C6	117.8
N5-C6-C7	117.2
N5-C6-C11	122.8
C7-C6-C11	120.0
C6-C7-C8	115.3
C7-C8-C9	115.5
C8-C9-O10	114.6
C6-C11-C12	119.3
C11-C12-N13	124.1